## Bonds broken and formed (calculated, gas phase, 298.15 K, bond dissociation enthalpies in kJ/mol, ±2 kJ/mol)

O=C(O)C(C(=O)O)c1ccccc1 + O → O=C(O)O + O=C(O)Cc1ccccc1: ΔH -19.2 kJ/mol
  broken: C-C in O=C(O)C(C(=O)O)c1ccccc1 300.7, O-H in O 496.4
  formed: C-O in O=C(O)O 465.2, C-H in O=C(O)Cc1ccccc1 351.1

O=C(O)C(C(=O)O)c1ccco1 + ClCl → Cl + O=C(O)C(C(=O)O)c1occc1Cl: ΔH -109.6 kJ/mol
  broken: H-C in O=C(O)C(C(=O)O)c1ccco1 505.4, Cl-Cl in ClCl 242.0
  formed: H-Cl in Cl 431.1, C-Cl in O=C(O)C(C(=O)O)c1occc1Cl 425.9

O=C(O)C(C(=O)O)c1cccs1 + CCl → CC(=O)O + O=C(O)C(Cl)c1cccs1: ΔH -8.6 kJ/mol
  broken: C-C in O=C(O)C(C(=O)O)c1cccs1 275.2, C-Cl in CCl 349.7
  formed: C-C in CC(=O)O 392.3, C-Cl in O=C(O)C(Cl)c1cccs1 241.2

O=C(O)C(Cl)C(=O)O + O → OO + O=CC(Cl)C(=O)O: ΔH 356.6 kJ/mol
  broken: O-C in O=C(O)C(Cl)C(=O)O 451.2, O-H in O 496.4
  formed: O-O in OO 209.5, C-H in O=CC(Cl)C(=O)O 381.5

O=C(O)CC(C(=O)O)C(=O)O + C → CCC(=O)O + O=C(O)CC(=O)O: ΔH 12.8 kJ/mol
  broken: C-C in O=C(O)CC(C(=O)O)C(=O)O 328.0, C-H in C 438.0
  formed: C-C in CCC(=O)O 362.8, C-H in O=C(O)CC(=O)O 390.4